## Acidities of O=CC(O)C(=O)OCS, calculated (isolated molecules, 298.15 K, ±2 kJ/mol)

| ion formed | atom | deprotonation enthalpy (kJ/mol) |
| --- | --- | --- |
| O=C[C-](O)C(=O)OCS | C | 1383.7 |
| O=CC(O)C(=O)OC[S-] | S | 1407.3 |
| O=CC([O-])C(=O)OCS | O | 1483.1 |